Computed geometry and vibrations of c1noc(/N=C(/NCC2CCCCC2)c2nn[nH]n2)n1, C11H16N8O (isolated molecules, Å, at the energy minimum)

36
c1noc(/N=C(/NCC2CCCCC2)c2nn[nH]n2)n1 C11H16N8O
C 0.099 -2.083 1.090
H -2.201 -0.700 -0.690
H -0.271 -3.038 0.696
N -0.726 3.785 -2.021
H 3.367 -1.402 1.014
C 1.060 -2.357 2.242
C -0.236 5.025 -1.718
H 1.101 -0.342 0.338
C -1.256 1.067 -0.793
C -0.129 3.049 -1.124
N -1.312 -0.269 -0.873
C 0.784 -1.320 -0.039
H 0.554 -2.920 3.027
C -0.155 -1.076 -1.215
N -2.703 2.882 0.109
H -0.770 -1.526 1.448
H -4.486 3.707 0.674
N -4.009 2.912 0.282
C 2.986 -2.352 0.629
H 2.987 -3.272 2.585
H 0.382 -0.567 -2.016
O 0.690 3.736 -0.320
N -4.653 1.826 -0.103
H 3.848 -2.915 0.266
N -3.730 1.022 -0.558
H 1.706 -3.026 -0.962
H -0.526 -2.028 -1.598
N -0.144 1.695 -0.970
C 2.021 -2.074 -0.518
H 2.521 -1.506 -1.306
C -2.554 1.681 -0.431
H 1.993 -4.097 1.397
C 2.295 -3.109 1.758
N 0.605 5.078 -0.726
H -0.507 5.918 -2.254
H 1.369 -1.404 2.683

Frequencies (harmonic, cm-1): 20, 25, 31, 37, 53, 88, 106, 124, 152, 188, 226, 236, 266, 294, 326, 332, 418, 435, 444, 459, 500, 516, 547, 558, 628, 634, 648, 672, 738, 792, 794, 800, 806, 846, 861, 896, 911, 922, 926, 938, 971, 975, 984, 1023, 1043, 1054, 1058, 1075, 1079, 1101, 1124, 1130, 1136, 1184, 1204, 1205, 1216, 1242, 1262, 1272, 1288, 1294, 1297, 1313, 1331, 1345, 1354, 1357, 1374, 1387, 1390, 1391, 1409, 1410, 1470, 1478, 1487, 1491, 1493, 1498, 1511, 1529, 1537, 1597, 1622, 1706, 2995, 3000, 3017, 3024, 3026, 3032, 3050, 3064, 3067, 3076, 3077, 3083, 3106, 3262, 3640, 3650
Zero-point energy: 184.5 kcal/mol
Entropy at 298.15 K (vibrations below 60 cm^-1 counted as 60): 563.2 J/(mol K)
Rotational constants (GHz): 0.507, 0.197, 0.159